Electron affinities of radicals, calculated (isolated molecules, 298.15 K, from a machine-learned potential, ±0.02 eV)

radical,anion,electron affinity (eV)
[C]#CN1CC(S)CC1=O,[C-]#CN1CC(S)CC1=O,2.965
C#CN1CC([S])CC1=O,C#CN1CC([S-])CC1=O,2.806
C#CN1CC(S)[CH]C1=O,C#CN1CC(S)[CH-]C1=O,2.317
N#CC1CC([S])CCC1Cl,N#CC1CC([S-])CCC1Cl,2.783
[O]B(O)c1nsnc1C=Cc1nccc2cnc3sncc3c12,[O-]B(O)c1nsnc1C=Cc1nccc2cnc3sncc3c12,3.838
C=CC[N]C(=O)C(N)C(N)=O,C=CC[N-]C(=O)C(N)C(N)=O,3.410
C=CCNC(=O)[C](N)C(N)=O,C=CCNC(=O)[C-](N)C(N)=O,1.918
C=CCNC(=O)C([NH])C(N)=O,C=CCNC(=O)C([NH-])C(N)=O,1.871
C=CCNC(=O)C(N)C([NH])=O,C=CCNC(=O)C(N)C([NH-])=O,3.490
[C]#CC=CNC(C=C)S(C)(=O)=O,[C-]#CC=CNC(C=C)S(C)(=O)=O,3.029
C#CC=C[N]C(C=C)S(C)(=O)=O,C#CC=C[N-]C(C=C)S(C)(=O)=O,2.363
C#CC=CN[C](C=C)S(C)(=O)=O,C#CC=CN[C-](C=C)S(C)(=O)=O,2.124
C#CC=CNC(C=C)S([CH2])(=O)=O,C#CC=CNC(C=C)S([CH2-])(=O)=O,2.648
[NH]C(=O)COC(=O)CC(F)(F)F,[NH-]C(=O)COC(=O)CC(F)(F)F,3.515
NC(=O)[CH]OC(=O)CC(F)(F)F,NC(=O)[CH-]OC(=O)CC(F)(F)F,2.107
NC(=O)COC(=O)[CH]C(F)(F)F,NC(=O)COC(=O)[CH-]C(F)(F)F,3.257
C=C[C](CC(C=C)c1ccc(Cl)cc1)S(C)=O,C=C[C-](CC(C=C)c1ccc(Cl)cc1)S(C)=O,1.797
[CH2]S(=O)C(C=C)CC(C=C)c1ccc(Cl)cc1,C=CC(CC(C=C)S([CH2-])=O)c1ccc(Cl)cc1,2.025
[NH]C(COC(F)(F)F)C1CC1,[NH-]C(COC(F)(F)F)C1CC1,1.465
[CH2]C(=O)Oc1cnc(C(C)(C)C)cn1,[CH2-]C(=O)Oc1cnc(C(C)(C)C)cn1,2.447